## Bonds broken and formed (computed, isolated molecules, 298.15 K, bond dissociation enthalpies in kJ/mol, from a machine-learned potential, ±1.8 kJ/mol)

CCOCSC + C → CC + CCOCS: ΔH 6.9 kJ/mol
  broken: C-S in CCOCSC 309.9, C-H in C 438.0
  formed: C-C in CC 376.5, S-H in CCOCS 364.5